# Effects of one substituent (calculated, gas phase, 298.15 K, from a machine-learned potential, ±2 kJ/mol)

## Deprotonation enthalpy

substituent,molecule,product,deprotonation enthalpy (kJ/mol)
cyano,N#Cc1nc2ccc(C(=O)O)cc2[nH]1,N#Cc1nc2ccc(C(=O)O)cc2[n-]1,1326.3
bromo,O=C(O)c1ccc2nc(Br)[nH]c2c1,O=C(O)c1ccc2nc(Br)[n-]c2c1,1354.7
methylthio,CSc1nc2ccc(C(=O)O)cc2[nH]1,CSc1nc2ccc(C(=O)O)cc2[n-]1,1379.3
carbamoyl,NC(=O)c1nc2ccc(C(=O)O)cc2[nH]1,NC(=O)c1nc2ccc(C(=O)O)cc2[n-]1,1382.1
tert-butyl,CC(C)(C)c1nc2ccc(C(=O)O)cc2[nH]1,CC(C)(C)c1nc2ccc(C(=O)O)cc2[n-]1,1389.9
methoxy,COc1nc2ccc(C(=O)O)cc2[nH]1,COc1nc2ccc(C(=O)O)cc2[n-]1,1390.6
isopropyl,CC(C)c1nc2ccc(C(=O)O)cc2[nH]1,CC(C)c1nc2ccc(C(=O)O)cc2[n-]1,1392.2
ethyl,CCc1nc2ccc(C(=O)O)cc2[nH]1,CCc1nc2ccc(C(=O)O)cc2[n-]1,1393.8

substituent,molecule,product,deprotonation enthalpy (kJ/mol)
dihydroxyboryl,NCNC(=O)NB(O)O,NC[N-]C(=O)NB(O)O,1441.4
difluoromethyl,NCNC(=O)NC(F)F,NC[N-]C(=O)NC(F)F,1444.1
cyanomethyl,N#CCNC(=O)NCN,N#CCNC(=O)[N-]CN,1451.0
4-methylphenyl,Cc1ccc(NC(=O)NCN)cc1,Cc1ccc(NC(=O)[N-]CN)cc1,1461.5
hydroxymethyl,NCNC(=O)NCO,NC[N-]C(=O)NCO,1469.6
trimethylsilyl,C[Si](C)(C)NC(=O)NCN,C[Si](C)(C)NC(=O)[N-]CN,1480.5
methoxymethyl,COCNC(=O)NCN,COCNC(=O)[N-]CN,1495.8
H,NCNC(N)=O,NC[N-]C(N)=O,1497.6

## Hydrolysis of the C(=O)-N bond with O

substituent,molecule,product,reaction enthalpy (kJ/mol)
H,CC(=O)NCc1ccc(C(F)(F)F)cc1,CC(=O)O + NCc1ccc(C(F)(F)F)cc1,23.6
ethyl,CCCC(=O)NCc1ccc(C(F)(F)F)cc1,CCCC(=O)O + NCc1ccc(C(F)(F)F)cc1,26.4
hydroxy,O=C(CO)NCc1ccc(C(F)(F)F)cc1,NCc1ccc(C(F)(F)F)cc1 + O=C(O)CO,28.5
propargyl,C#CCCC(=O)NCc1ccc(C(F)(F)F)cc1,C#CCCC(=O)O + NCc1ccc(C(F)(F)F)cc1,29.7
amino,NCC(=O)NCc1ccc(C(F)(F)F)cc1,NCC(=O)O + NCc1ccc(C(F)(F)F)cc1,32.7
methoxymethyl,COCCC(=O)NCc1ccc(C(F)(F)F)cc1,COCCC(=O)O + NCc1ccc(C(F)(F)F)cc1,34.3